Calculated reaction energies (isolated molecules, 298.15 K, ±0.6 kcal/mol):

reaction: type; reaction enthalpy (kcal/mol)
C#CC(O)(O)CC1CC1 ⇌ C#CC(=O)CC1CC1 + water, O: reverse of the hydration of the carbonyl group; 4.9
C#CC(O)(CC1CC1)OC ⇌ C#CC(=O)CC1CC1 + methanol, CO: reverse of the addition of methanol to the carbonyl group; 9.4
C#CC(=O)CC1CC1Cl + hydrogen chloride, Cl ⇌ C#CC(=O)CC1CC1 + chlorine, ClCl: reverse of the chlorination of a saturated carbon; 28.2
C=CC(=O)CC1CC1 ⇌ C#CC(=O)CC1CC1 + hydrogen, [H][H]: reverse of the hydrogenation of the C#C bond to C=C; 44.7
acetylene, C#C + CC(=O)CF ⇌ C#CC(=O)CF + methane, C: reverse of the exchange of groups with methane; 0.4
C#CC(O)(O)CF ⇌ C#CC(=O)CF + water, O: reverse of the hydration of the carbonyl group; 7.1
C#CC(O)(CF)OC ⇌ C#CC(=O)CF + methanol, CO: reverse of the addition of methanol to the carbonyl group; 11.8
C=CC(=O)CF ⇌ C#CC(=O)CF + hydrogen, [H][H]: reverse of the hydrogenation of the C#C bond to C=C; 46.4
C#CC(O)(O)C[N+](=O)[O-] ⇌ C#CC(=O)C[N+](=O)[O-] + water, O: reverse of the hydration of the carbonyl group; 9.1
acetylene, C#C + CC(=O)C[N+](=O)[O-] ⇌ C#CC(=O)C[N+](=O)[O-] + methane, C: reverse of the exchange of groups with methane; 0.8
C=CC(=O)C[N+](=O)[O-] ⇌ C#CC(=O)C[N+](=O)[O-] + hydrogen, [H][H]: reverse of the hydrogenation of the C#C bond to C=C; 46.5
C#CC(C[N+](=O)[O-])=NC + water, O ⇌ C#CC(=O)C[N+](=O)[O-] + methylamine, CN: reverse of the imine formation with methylamine; 8.7
C#CCC(=O)C(C)O ⇌ C#CCC(=O)C(C)=O + hydrogen, [H][H]: reverse of the hydrogenation of the C=O bond; 19.5
C#CCC(=O)C(C)=NO + water, O ⇌ C#CCC(=O)C(C)=O + hydroxylamine, NO: reverse of the oxime formation; 14.9
C#CCC(=O)C(C)=NC + water, O ⇌ C#CCC(=O)C(C)=O + methylamine, CN: reverse of the imine formation with methylamine; 4.8
C#CCC(=NO)C(C)=O + water, O ⇌ C#CCC(=O)C(C)=O + hydroxylamine, NO: reverse of the oxime formation; 14.5